Computed bonds broken and formed (gas phase, 298.15 K, bond dissociation enthalpies in kcal/mol, machine-learned potential, ±0.6 kcal/mol)

N#Cc1ccc(-c2ccccc2)o1 + ammonia, N -> N#Cc1ccc(N)o1 + benzene, c1ccccc1: ΔH 9.7 kcal/mol
  broken: C-C in N#Cc1ccc(-c2ccccc2)o1 128.6, N-H in ammonia, N 107.2
  formed: C-N in N#Cc1ccc(N)o1 113.5, C-H in benzene, c1ccccc1 112.6

O=NOc1ccc(Cl)o1 + ammonia, N -> Nc1ccc(ON=O)o1 + hydrogen chloride, Cl: ΔH -5.9 kcal/mol
  broken: C-Cl in O=NOc1ccc(Cl)o1 100.9, N-H in ammonia, N 107.2
  formed: C-N in Nc1ccc(ON=O)o1 111.0, Cl-H in hydrogen chloride, Cl 103.0

CCc1c[nH]c2cc(C#N)ccc12 + ammonia, N -> CCc1c[nH]c2cc(N)ccc12 + hydrogen cyanide, C#N: ΔH 13.4 kcal/mol
  broken: C-C in CCc1c[nH]c2cc(C#N)ccc12 135.5, N-H in ammonia, N 107.2
  formed: C-N in CCc1c[nH]c2cc(N)ccc12 103.0, C-H in hydrogen cyanide, C#N 126.3

CN(C)CC=Cc1cccc(S(C)(=O)=O)c1 + ammonia, N -> CN(C)N + CC=Cc1cccc(S(C)(=O)=O)c1: ΔH 22.6 kcal/mol
  broken: N-C in CN(C)CC=Cc1cccc(S(C)(=O)=O)c1 60.9, N-H in ammonia, N 107.2
  formed: N-N in CN(C)N 62.4, C-H in CC=Cc1cccc(S(C)(=O)=O)c1 83.1